# Bonds broken and formed, computed (gas phase, 298.15 K, bond dissociation enthalpies in kcal/mol, from a machine-learned potential, ±0.5 kcal/mol)

acetylcyclopropane (CC(=O)C1CC1) + ammonia (N) → carbamoylcyclopropane (NC(=O)C1CC1) + methane (C): ΔH -11.2 kcal/mol
  broken: C-C in acetylcyclopropane (CC(=O)C1CC1) 85.2, N-H in ammonia (N) 107.2
  formed: C-N in carbamoylcyclopropane (NC(=O)C1CC1) 98.9, C-H in methane (C) 104.7

CON1CCC(F)CC1 + hydrogen ([H][H]) → ON1CCC(F)CC1 + methane (C): ΔH -20.7 kcal/mol
  broken: O-C in CON1CCC(F)CC1 54.2, H-H in hydrogen ([H][H]) 104.1
  formed: O-H in ON1CCC(F)CC1 74.3, C-H in methane (C) 104.7

C=CCCc1cccc(C(F)(F)F)c1 + hydrogen bromide (Br) → FC(F)(F)c1cccc(CCBr)c1 + ethylene (C=C): ΔH 6.3 kcal/mol
  broken: C-C in C=CCCc1cccc(C(F)(F)F)c1 100.9, Br-H in hydrogen bromide (Br) 87.2
  formed: C-Br in FC(F)(F)c1cccc(CCBr)c1 71.3, C-H in ethylene (C=C) 110.5